Enthalpies of homolysis of COc1cnccc1F, calculated (gas phase, 298.15 K, from a machine-learned potential, ±0.02 eV):

| bond | radicals formed | enthalpy of homolysis (eV) |
| --- | --- | --- |
| C-O | [CH3] + [O]c1cnccc1F | 2.813 |
| C-H | [CH2]Oc1cnccc1F + [H] | 4.266 |
| C-O | C[O] + Fc1[c]cncc1 | 4.369 |
| C-H | COc1[c]nccc1F + [H] | 4.593 |
| C-H | COc1cn[c]cc1F + [H] | 4.693 |
| C-H | COc1cnc[c]c1F + [H] | 4.993 |
| C-F | COc1[c]ccnc1 + [F] | 5.336 |